Isomers (calculated, gas phase, 298.15 K):

**C8H13N7O2S2 (±0.8 kcal/mol)**

isomer,enthalpy above the lowest of these (kcal/mol)
NS(=O)(=O)CSc1nnc(CCCn2cncn2)[nH]1,0.0
CC(C)(CS(=O)(=O)Nc1c[nH]nn1)Sc1c[nH]nn1,36.4

**C4H10N2S (±0.3 kcal/mol)**

isomer,enthalpy above the lowest of these (kcal/mol)
NN[C@H]1CCSC1,11.9
CS[C@H]1CNCN1,2.2
CN[C@H]1CNCS1,0.0

**C14H20N2O (±0.3 kcal/mol)**

isomer,enthalpy above the lowest of these (kcal/mol)
OCc1ccc(CN2CCC[C@H]3CC[C@@H]32)cn1,5.4
OCc1ccc(CN2CCC[C@H]3CC[C@H]32)cn1,0.0

**C5H9ClO3S (±0.2 kcal/mol)**

isomer,enthalpy above the lowest of these (kcal/mol)
CS(=O)(=O)[C@H](O)/C=C/CCl,0.0
CS(=O)(=O)[C@H](O)/C=C\CCl,1.4

**C10H12BNO3 (±0.2 kcal/mol)**

isomer,enthalpy above the lowest of these (kcal/mol)
C=Cc1c(C)cc(/C=N\O)cc1B(O)O,5.2
C=Cc1c(C)cc(/C=N/O)cc1B(O)O,0.0

**C4H7BO4 (±0.19 kcal/mol)**

isomer,enthalpy above the lowest of these (kcal/mol)
CC(=O)O/C=C/B(O)O,1.3
CC(=O)O/C=C\B(O)O,0.0

**C7H15NO2S (±0.2 kcal/mol)**

isomer,enthalpy above the lowest of these (kcal/mol)
COCC/C(=N/CSC)OC,4.4
COCC/C(=N\CSC)OC,0.0

**C10H13NOS (±0.2 kcal/mol)**

isomer,enthalpy above the lowest of these (kcal/mol)
c1nc2c(s1)[C@H]1CCCC[C@H]1OC2,0.1
c1nc2c(s1)[C@H]1CCCC[C@@H]1OC2,0.0